# Heats of reaction, computed (isolated molecules, 298.15 K, ±3 kJ/mol)

{"reaction": "CS(=O)C1CCC(c2ccccc2)C1 + O ⇌ CSC1CCC(c2ccccc2)C1 + OO", "reaction_enthalpy_kj_per_mol": 230.5}
{"reaction": "CSC1CCC(c2ccccc2Cl)C1 + Cl ⇌ CSC1CCC(c2ccccc2)C1 + ClCl", "reaction_enthalpy_kj_per_mol": 123.4}
{"reaction": "CSC1CCC(c2ccc([N+](=O)[O-])cc2)C1 + O ⇌ CSC1CCC(c2ccccc2)C1 + O[N+](=O)[O-]", "reaction_enthalpy_kj_per_mol": 133.6}
{"reaction": "CSC1CCC(c2ccccc2[N+](=O)[O-])C1 + O ⇌ CSC1CCC(c2ccccc2)C1 + O[N+](=O)[O-]", "reaction_enthalpy_kj_per_mol": 120.2}
{"reaction": "CSC1CCC(c2ccc(Cl)cc2)C1 + Cl ⇌ CSC1CCC(c2ccccc2)C1 + ClCl", "reaction_enthalpy_kj_per_mol": 126.4}
{"reaction": "CSC1CC(c2ccccc2)CC1Cl + Cl ⇌ CSC1CCC(c2ccccc2)C1 + ClCl", "reaction_enthalpy_kj_per_mol": 135.7}
{"reaction": "CSC1CC(Cl)C(c2ccccc2)C1 + Cl ⇌ CSC1CCC(c2ccccc2)C1 + ClCl", "reaction_enthalpy_kj_per_mol": 132.7}
{"reaction": "CP(CCl)c1ccc([SiH3])[nH]1 + Cl ⇌ CP(C)c1ccc([SiH3])[nH]1 + ClCl", "reaction_enthalpy_kj_per_mol": 117.5}
{"reaction": "CP(C)c1cc([N+](=O)[O-])c([SiH3])[nH]1 + O ⇌ CP(C)c1ccc([SiH3])[nH]1 + O[N+](=O)[O-]", "reaction_enthalpy_kj_per_mol": 141.6}
{"reaction": "CP(C)c1[nH]c([SiH3])cc1Cl + Cl ⇌ CP(C)c1ccc([SiH3])[nH]1 + ClCl", "reaction_enthalpy_kj_per_mol": 118.0}
{"reaction": "CP(C)c1cc(Cl)c([SiH3])[nH]1 + Cl ⇌ CP(C)c1ccc([SiH3])[nH]1 + ClCl", "reaction_enthalpy_kj_per_mol": 120.0}
{"reaction": "CP(C)c1[nH]c([SiH3])cc1[N+](=O)[O-] + O ⇌ CP(C)c1ccc([SiH3])[nH]1 + O[N+](=O)[O-]", "reaction_enthalpy_kj_per_mol": 128.4}
{"reaction": "O=C(O)c1n[nH]c(Cl)c1[N+](=O)[O-] + O ⇌ O=C(O)c1cc(Cl)[nH]n1 + O[N+](=O)[O-]", "reaction_enthalpy_kj_per_mol": 72.6}
{"reaction": "Clc1ccn[nH]1 + O=C=O ⇌ O=C(O)c1cc(Cl)[nH]n1", "reaction_enthalpy_kj_per_mol": 23.9}
{"reaction": "CNC(=O)c1cc(Cl)[nH]n1 + O ⇌ O=C(O)c1cc(Cl)[nH]n1 + CN", "reaction_enthalpy_kj_per_mol": 42.8}
{"reaction": "O=C(O)c1n[nH]c(Cl)c1Cl + Cl ⇌ O=C(O)c1cc(Cl)[nH]n1 + ClCl", "reaction_enthalpy_kj_per_mol": 94.3}
{"reaction": "COC(=O)c1cc(Cl)[nH]n1 + O ⇌ O=C(O)c1cc(Cl)[nH]n1 + CO", "reaction_enthalpy_kj_per_mol": 19.0}
{"reaction": "O=C=NCc1cccs1 + N#N ⇌ [N-]=[N+]=NC(=O)Cc1cccs1", "reaction_enthalpy_kj_per_mol": 226.1}
{"reaction": "CCc1cccs1 + [N-]=[N+]=NC=O ⇌ [N-]=[N+]=NC(=O)Cc1cccs1 + C", "reaction_enthalpy_kj_per_mol": -35.0}
{"reaction": "NC(=O)Cc1cccs1 + N#N ⇌ [N-]=[N+]=NC(=O)Cc1cccs1 + [H][H]", "reaction_enthalpy_kj_per_mol": 355.4}
{"reaction": "[N-]=[N+]=NC(=O)Cc1sccc1[N+](=O)[O-] + O ⇌ [N-]=[N+]=NC(=O)Cc1cccs1 + O[N+](=O)[O-]", "reaction_enthalpy_kj_per_mol": 124.8}
{"reaction": "[N-]=[N+]=NC(=O)Cc1ccc([N+](=O)[O-])s1 + O ⇌ [N-]=[N+]=NC(=O)Cc1cccs1 + O[N+](=O)[O-]", "reaction_enthalpy_kj_per_mol": 109.2}
{"reaction": "[N-]=[N+]=NC(=O)Cc1sccc1Cl + Cl ⇌ [N-]=[N+]=NC(=O)Cc1cccs1 + ClCl", "reaction_enthalpy_kj_per_mol": 119.8}
{"reaction": "[N-]=[N+]=NC(=O)Cc1ccc(Cl)s1 + Cl ⇌ [N-]=[N+]=NC(=O)Cc1cccs1 + ClCl", "reaction_enthalpy_kj_per_mol": 105.3}
{"reaction": "CC(=O)N=[N+]=[N-] + Cc1cccs1 ⇌ [N-]=[N+]=NC(=O)Cc1cccs1 + C", "reaction_enthalpy_kj_per_mol": -1.8}
{"reaction": "Nc1nc2c(s1)OC(Cl)N2C=NO + Cl ⇌ Nc1nc2c(s1)OCN2C=NO + ClCl", "reaction_enthalpy_kj_per_mol": 139.7}
{"reaction": "Nc1nc2c(s1)OCN2CNO ⇌ Nc1nc2c(s1)OCN2C=NO + [H][H]", "reaction_enthalpy_kj_per_mol": 54.8}
{"reaction": "CC(C)(C)c1nc(F)c([N+](=O)[O-])c(C(C)(C)C)n1 + O ⇌ CC(C)(C)c1cc(F)nc(C(C)(C)C)n1 + O[N+](=O)[O-]", "reaction_enthalpy_kj_per_mol": 77.5}
{"reaction": "CC(C)(C)c1nc(F)cc(C(C)(C)CCl)n1 + Cl ⇌ CC(C)(C)c1cc(F)nc(C(C)(C)C)n1 + ClCl", "reaction_enthalpy_kj_per_mol": 125.9}
{"reaction": "CC(C)(C)c1cc(F)nc(C(C)(C)CCl)n1 + Cl ⇌ CC(C)(C)c1cc(F)nc(C(C)(C)C)n1 + ClCl", "reaction_enthalpy_kj_per_mol": 127.1}
{"reaction": "CC(C)(C)c1nc(F)c(Cl)c(C(C)(C)C)n1 + Cl ⇌ CC(C)(C)c1cc(F)nc(C(C)(C)C)n1 + ClCl", "reaction_enthalpy_kj_per_mol": 96.9}
{"reaction": "CC(C)C + Cc1nc(F)cc(C(C)(C)C)n1 ⇌ CC(C)(C)c1cc(F)nc(C(C)(C)C)n1 + C", "reaction_enthalpy_kj_per_mol": -17.9}
{"reaction": "CC + CC(C)c1nc(F)cc(C(C)(C)C)n1 ⇌ CC(C)(C)c1cc(F)nc(C(C)(C)C)n1 + C", "reaction_enthalpy_kj_per_mol": -14.3}
{"reaction": "CC(=O)C(O)CS(C)=O ⇌ CC(=O)C=CS(C)=O + O", "reaction_enthalpy_kj_per_mol": 55.1}
{"reaction": "CC(=O)CCS(C)=O ⇌ CC(=O)C=CS(C)=O + [H][H]", "reaction_enthalpy_kj_per_mol": 127.3}
{"reaction": "CC(=O)C(Br)CS(C)=O ⇌ CC(=O)C=CS(C)=O + Br", "reaction_enthalpy_kj_per_mol": 67.4}
{"reaction": "CC(=O)C(Br)C(Br)S(C)=O ⇌ CC(=O)C=CS(C)=O + BrBr", "reaction_enthalpy_kj_per_mol": 98.8}
{"reaction": "CC(=O)C(Cl)CS(C)=O ⇌ CC(=O)C=CS(C)=O + Cl", "reaction_enthalpy_kj_per_mol": 55.4}
{"reaction": "COC(C)(O)C=CS(C)=O ⇌ CC(=O)C=CS(C)=O + CO", "reaction_enthalpy_kj_per_mol": 34.8}
{"reaction": "CC(=O)C=CS(=O)CCl + Cl ⇌ CC(=O)C=CS(C)=O + ClCl", "reaction_enthalpy_kj_per_mol": 101.5}
{"reaction": "CC(=O)CC(O)S(C)=O ⇌ CC(=O)C=CS(C)=O + O", "reaction_enthalpy_kj_per_mol": 59.8}
{"reaction": "COCC=CN(CCl)CCOC + Cl ⇌ COCC=CN(C)CCOC + ClCl", "reaction_enthalpy_kj_per_mol": 134.7}
{"reaction": "COCCN(C)CC(Cl)COC ⇌ COCC=CN(C)CCOC + Cl", "reaction_enthalpy_kj_per_mol": 36.5}
{"reaction": "COCCCN(C)CCOC ⇌ COCC=CN(C)CCOC + [H][H]", "reaction_enthalpy_kj_per_mol": 92.7}
{"reaction": "COCCN(C)C(Br)C(Br)COC ⇌ COCC=CN(C)CCOC + BrBr", "reaction_enthalpy_kj_per_mol": 114.3}
{"reaction": "CC=CN(C)CCOC + COC ⇌ COCC=CN(C)CCOC + C", "reaction_enthalpy_kj_per_mol": -25.4}
{"reaction": "COCCN(C)CC(Br)COC ⇌ COCC=CN(C)CCOC + Br", "reaction_enthalpy_kj_per_mol": 44.2}
{"reaction": "COCCN(C)C1CC=CCC1COC ⇌ COCC=CN(C)CCOC + C=CC=C", "reaction_enthalpy_kj_per_mol": 136.8}
{"reaction": "COCCC(Br)N(C)CCOC ⇌ COCC=CN(C)CCOC + Br", "reaction_enthalpy_kj_per_mol": 78.5}
{"reaction": "CSCC(=O)O + NC(=O)CO ⇌ CSCC(=O)OCC(N)=O + O", "reaction_enthalpy_kj_per_mol": -16.9}
{"reaction": "CSCC(=O)OCC(=O)O + N ⇌ CSCC(=O)OCC(N)=O + O", "reaction_enthalpy_kj_per_mol": -18.1}
{"reaction": "CCOC(=O)CSC + NC=O ⇌ CSCC(=O)OCC(N)=O + C", "reaction_enthalpy_kj_per_mol": -34.6}
{"reaction": "CC(=O)OCC(N)=O + CSC ⇌ CSCC(=O)OCC(N)=O + C", "reaction_enthalpy_kj_per_mol": -15.5}
{"reaction": "CSCC(=O)OC(Cl)C(N)=O + Cl ⇌ CSCC(=O)OCC(N)=O + ClCl", "reaction_enthalpy_kj_per_mol": 98.8}
{"reaction": "CS(=O)CC(=O)OCC(N)=O + O ⇌ CSCC(=O)OCC(N)=O + OO", "reaction_enthalpy_kj_per_mol": 226.8}
{"reaction": "NC(=O)COC(=O)CSCCl + Cl ⇌ CSCC(=O)OCC(N)=O + ClCl", "reaction_enthalpy_kj_per_mol": 105.5}
{"reaction": "CC(N)C(=O)OCCc1ccc(Cl)cc1 + Cl ⇌ CC(N)C(=O)OCCc1ccccc1 + ClCl", "reaction_enthalpy_kj_per_mol": 123.3}
{"reaction": "CC + NCC(=O)OCCc1ccccc1 ⇌ CC(N)C(=O)OCCc1ccccc1 + C", "reaction_enthalpy_kj_per_mol": -21.7}
{"reaction": "CC(N)C(=O)OCCc1cccc([N+](=O)[O-])c1 + O ⇌ CC(N)C(=O)OCCc1ccccc1 + O[N+](=O)[O-]", "reaction_enthalpy_kj_per_mol": 125.7}
{"reaction": "CC(N)(Cl)C(=O)OCCc1ccccc1 + Cl ⇌ CC(N)C(=O)OCCc1ccccc1 + ClCl", "reaction_enthalpy_kj_per_mol": 138.8}
{"reaction": "CC(N)C(=O)OCC(Cl)c1ccccc1 + Cl ⇌ CC(N)C(=O)OCCc1ccccc1 + ClCl", "reaction_enthalpy_kj_per_mol": 120.8}
{"reaction": "CC(N)C(=O)OCCc1ccccc1Cl + Cl ⇌ CC(N)C(=O)OCCc1ccccc1 + ClCl", "reaction_enthalpy_kj_per_mol": 125.2}
{"reaction": "CC(N)C(=O)OCCc1ccc([N+](=O)[O-])cc1 + O ⇌ CC(N)C(=O)OCCc1ccccc1 + O[N+](=O)[O-]", "reaction_enthalpy_kj_per_mol": 128.8}
{"reaction": "CC(N)C(=O)O + OCCc1ccccc1 ⇌ CC(N)C(=O)OCCc1ccccc1 + O", "reaction_enthalpy_kj_per_mol": -16.6}
{"reaction": "C=CC1=CC(=O)CCC1=O ⇌ C=CC1=CC(=O)C=CC1=O + [H][H]", "reaction_enthalpy_kj_per_mol": 105.5}
{"reaction": "C=CC1=CC(O)C=CC1=O ⇌ C=CC1=CC(=O)C=CC1=O + [H][H]", "reaction_enthalpy_kj_per_mol": 50.0}
{"reaction": "C=CC1=CC(=NO)C=CC1=O + O ⇌ C=CC1=CC(=O)C=CC1=O + NO", "reaction_enthalpy_kj_per_mol": 69.9}
{"reaction": "C=CC1C(=O)C=CC(=O)C1O ⇌ C=CC1=CC(=O)C=CC1=O + O", "reaction_enthalpy_kj_per_mol": 8.5}
{"reaction": "CCC1=CC(=O)C=CC1=O ⇌ C=CC1=CC(=O)C=CC1=O + [H][H]", "reaction_enthalpy_kj_per_mol": 126.6}
{"reaction": "C=CC1=CC(O)(OC)C=CC1=O ⇌ C=CC1=CC(=O)C=CC1=O + CO", "reaction_enthalpy_kj_per_mol": 12.7}
{"reaction": "C=CC1=CC(=O)C=CC1(O)OC ⇌ C=CC1=CC(=O)C=CC1=O + CO", "reaction_enthalpy_kj_per_mol": 21.7}
{"reaction": "C=CC1=CC(O)(C#N)C=CC1=O ⇌ C=CC1=CC(=O)C=CC1=O + C#N", "reaction_enthalpy_kj_per_mol": 13.9}